## Enthalpies of isomers, computed (isolated molecules, 298.15 K, ±1 kJ/mol)

### C13H8F2N4S

isomer: enthalpy above the lowest of these (kJ/mol)
- FC(F)c1cccc2ncnc(/C=C\c3csnn3)c12: 11
- FC(F)c1cccc2ncnc(/C=C/c3csnn3)c12: 0

### C9H14N4O

- CO/N=C/c1cn(CC2CCC2)nn1: 6
- CO/N=C\c1cn(CC2CCC2)nn1: 0

### C8H9NO4

- CO/C=N\OC(=O)Cc1ccco1: 14
- CO/C=N/OC(=O)Cc1ccco1: 0

### C7H8O2

- C=C/C=C(\C=O)[C@H]1CO1: 4
- C=C/C=C(/C=O)[C@H]1CO1: 0

### C14H17N5

- CN(C/C=C\c1cc2ccnnc2cn1)[C@H]1CCN1: 6
- CN(C/C=C/c1cc2ccnnc2cn1)[C@H]1CCN1: 0

### C11H13NO

- O=CC/C=N\CCc1ccccc1: 10
- O=CC/C=N/CCc1ccccc1: 0

### C11H20NO2PS

- CP(C)OC(=O)[C@]12CCNC[C@H]1CSCC2: 3
- CP(C)OC(=O)[C@]12CCNC[C@@H]1CSCC2: 0

### C8H18FN3

- CN(C)[C@H]1C[C@@H](F)CC[C@H]1NN: 5
- CN(C)[C@H]1C[C@H](F)CC[C@H]1NN: 3
- CN(C)[C@H]1C[C@H](F)CC[C@@H]1NN: 3
- CN(C)[C@H]1C[C@@H](F)CC[C@@H]1NN: 0